**Computed enthalpies of isomers (isolated molecules, 298.15 K)**

C14H15ClO2 (±0.03 eV):

isomer: enthalpy above the lowest of these (eV)
- COC(=O)[C@H]1CCC=C[C@@H]1c1ccc(Cl)cc1: 0.000
- COC(=O)[C@H]1C=CCC[C@@H]1c1ccc(Cl)cc1: 0.047
- C=C[C@@H](C[C@@H](C=C)C(=O)O)c1ccc(Cl)cc1: 0.578
- O=C(/C=C(\O)c1ccc(Cl)cc1)CC1CCC1: 0.692
- COc1ccc([C@H](Cl)CCc2ccco2)cc1: 0.912
- COc1ccc(CC[C@H](Cl)c2ccco2)cc1: 0.967
- O=C(/C=C/C1CCC1)OCc1ccc(Cl)cc1: 1.041
- C=C[C@H](OC(=O)Cc1ccc(Cl)cc1)C1CC1: 1.164
- C=CO[C@H](/C=C/c1ccc(Cl)cc1)CC(C)=O: 1.368
- C=C(CO/C=C\CC(C)=O)c1ccc(Cl)cc1: 1.390
- O=C(/C=C\[C@H](O)c1ccc(Cl)cc1)C1CCC1: 1.486
- C=C[C@H](OC/C=C/c1ccc(Cl)cc1)[C@@H]1CO1: 2.842

C13H26O4S (±0.012 eV):

- CCC(C)(C)[C@H]1[C@H](CCO)C[C@@H](O)[C@@H]1S(C)(=O)=O: 0.000
- CCC(C)(C)[C@H]1[C@H](CCO)C[C@H](O)[C@H]1S(C)(=O)=O: 0.307
- CCC(C)(C)[C@H]1[C@H](CCO)C[C@@H](O)[C@H]1S(C)(=O)=O: 0.453
- CCC(C)(C)[C@H]1[C@@H](CCO)C[C@H](O)[C@H]1S(C)(=O)=O: 0.479

C10H15NO2 (±0.01 eV):

- COC/C=C/N(C)Cc1ccco1: 0.000
- COC/C=C\N(C)Cc1ccco1: 0.172

C8H7F3N2 (±0.01 eV):

- N/N=C/c1ccc(C(F)(F)F)cc1: 0.000
- N/N=C\c1ccc(C(F)(F)F)cc1: 0.138

C11H16ClN3O3S (±0.013 eV):

- O=C(O)c1[nH]ncc1SC[C@H](O)C[C@]1(Cl)CCNC1: 0.000
- O=C(O)c1[nH]ncc1SC[C@H](O)C[C@@]1(Cl)CCNC1: 0.076

C6H10O5S (±0.02 eV):

- CSCOC(=O)[C@H](O)OC(C)=O: 0.000
- CCC(=O)OC(=O)CS(C)(=O)=O: 0.174
- COC(=O)COC(=O)[C@H](O)SC: 0.270
- CS(=O)(=O)[C@H]1C[C@H](C(=O)O)CO1: 0.336
- CC(=O)O[C@H](C=O)CS(C)(=O)=O: 0.638
- CC(=O)O[C@H](CC=O)S(C)(=O)=O: 0.644
- COC(=O)CCC(=O)S(C)(=O)=O: 0.715
- CC(=O)OC/C=C\OS(C)(=O)=O: 0.857
- C=CCOC(=O)OCS(C)(=O)=O: 1.287
- C=CCOC(=O)[C@H](O)S(C)(=O)=O: 1.329
- COCC(=O)C(=O)CS(C)(=O)=O: 1.754
- CS(=O)(=O)COC(=O)C[C@H]1CO1: 1.817